Computed conformers of FC(F)(F)Cc1snc2c(Cl)nncc12 (gas phase, atoms numbered as in the SMILES, hydrogens last, machine-learned potential, ±0.4 kJ/mol)

conformer: shape | energy above the lowest (kJ/mol)
- 1: F1-C2-C5-C6 -61°; C2-C5-C6-S7 96° | 0.0
- 2: F1-C2-C5-C6 -180°; C2-C5-C6-S7 -1° | 6.4